Calculated conformers of CN(C[N+](=O)[O-])C(=O)CP(C)C (gas phase, atoms numbered as in the SMILES, hydrogens last, ±0.004 eV)

conformer	shape	ΔE (eV)
1	C1-N2-C3-N4 -77°; N2-C3-N4-O5 177°; C1-N2-C7-O8 170°; N2-C7-C9-P10 -77°; C7-C9-P10-C11 -65°	0.000
2	C1-N2-C3-N4 80°; N2-C3-N4-O5 12°; C1-N2-C7-O8 10°; N2-C7-C9-P10 -72°; C7-C9-P10-C11 -165°	0.015
3	C1-N2-C3-N4 71°; N2-C3-N4-O5 13°; C1-N2-C7-O8 3°; N2-C7-C9-P10 79°; C7-C9-P10-C11 58°	0.037
4	C1-N2-C3-N4 83°; N2-C3-N4-O5 1°; C1-N2-C7-O8 -175°; N2-C7-C9-P10 -102°; C7-C9-P10-C11 -52°	0.045